Reaction energies, computed (isolated molecules, 298.15 K, ±0.7 kcal/mol)

reaction: reaction enthalpy (kcal/mol)
COc1nccc(C(=O)O)n1 + ClCl ⇌ COc1nc(Cl)cc(C(=O)O)n1 + Cl: -30.0
COc1nccc(S(C)(=O)=O)n1 + ClCl ⇌ COc1ncc(Cl)c(S(C)(=O)=O)n1 + Cl: -23.4
COc1ncccn1 + ClCl ⇌ COc1nccc(Cl)n1 + Cl: -30.9
CP(C)c1ccnc(C(F)(F)F)n1 + ClCl ⇌ CP(C)c1nc(C(F)(F)F)ncc1Cl + Cl: -27.7
CP(C)c1ccnc(CN)n1 + ClCl ⇌ CP(C)c1cc(Cl)nc(CN)n1 + Cl: -31.2
CP(C)c1ccncn1 + ClCl ⇌ CP(C)c1cc(Cl)ncn1 + Cl: -30.8
CP(C)c1nccc(F)n1 + ClCl ⇌ CP(C)c1ncc(Cl)c(F)n1 + Cl: -25.2
CP(C)c1ncccn1 + ClCl ⇌ CP(C)c1ncc(Cl)cn1 + Cl: -27.6
CS(=O)(=O)c1ccnc(C#N)n1 + ClCl ⇌ CS(=O)(=O)c1cc(Cl)nc(C#N)n1 + Cl: -28.7
CS(=O)(=O)c1ccnc(C(N)=O)n1 + C ⇌ Cc1nccc(S(C)(=O)=O)n1 + NC=O: 4.2
CS(=O)(=O)c1ccnc(C2CO2)n1 + O[N+](=O)[O-] ⇌ CS(=O)(=O)c1nc(C2CO2)ncc1[N+](=O)[O-] + O: -17.0
CS(=O)(=O)c1ccnc(CO)n1 + O[N+](=O)[O-] ⇌ CS(=O)(=O)c1nc(CO)ncc1[N+](=O)[O-] + O: -17.0